Computed conformers of COC[C@@H](Cc1ccc(C#N)cc1)C(=O)O (gas phase, atoms numbered as in the SMILES, hydrogens last, machine-learned potential, ±0.1 kcal/mol)

conformer: shape, energy above the lowest (kcal/mol)
- 1: C1-O2-C3-C4 -180°; O2-C3-C4-C5 56°; C3-C4-C5-C6 60°; C4-C5-C6-C7 89°; C3-C4-C14-O15 -3°, 0.00
- 2: C1-O2-C3-C4 -177°; O2-C3-C4-C5 -59°; C3-C4-C5-C6 -58°; C4-C5-C6-C7 98°; C3-C4-C14-O15 -128°, 0.03
- 3: C1-O2-C3-C4 -178°; O2-C3-C4-C5 55°; C3-C4-C5-C6 53°; C4-C5-C6-C7 87°; C3-C4-C14-O15 -148°, 0.19
- 4: C1-O2-C3-C4 175°; O2-C3-C4-C5 177°; C3-C4-C5-C6 179°; C4-C5-C6-C7 -97°; C3-C4-C14-O15 -60°, 0.58
- 5: C1-O2-C3-C4 -179°; O2-C3-C4-C5 -63°; C3-C4-C5-C6 -162°; C4-C5-C6-C7 81°; C3-C4-C14-O15 -115°, 0.72